**Reaction energies, computed (gas phase, 298.15 K, ±4 kJ/mol)**

reaction: ΔH (kJ/mol)
- C=CCC(N)(C#N)COc1ccccc1 + O -> CC(O)CC(N)(C#N)COc1ccccc1: -42.8
- C=CCC(N)(C#N)COc1ccccc1 + O[N+](=O)[O-] -> C=CCC(N)(C#N)COc1cccc([N+](=O)[O-])c1 + O: -125.6
- C=CCC(N)(C#N)COc1ccccc1 + C -> C=CC + CC(N)(C#N)COc1ccccc1: 12.1
- C=CCC(N)(C#N)COc1ccccc1 + Br -> CC(Br)CC(N)(C#N)COc1ccccc1: -66.9
- C=CCC(N)(C#N)COc1ccccc1 + [H][H] -> CCCC(N)(C#N)COc1ccccc1: -118.5
- C=CCC(N)(C#N)COc1ccccc1 + O -> C=CCC(N)(COc1ccccc1)C(N)=O: -77.7
- C=CCC(N)(C#N)COc1ccccc1 + O -> N#CC(N)(CCCO)COc1ccccc1: -31.0
- C=CCC(N)(C#N)COc1ccccc1 + ClCl -> C=CCC(N)(C#N)COc1cccc(Cl)c1 + Cl: -121.8
- C=CCC(N)(C#N)c1ccc(C#N)cc1 + Cl -> CC(Cl)CC(N)(C#N)c1ccc(C#N)cc1: -64.0
- C=CCC(N)(C#N)c1ccc(C#N)cc1 + O -> N#Cc1ccc(C(N)(C#N)CCCO)cc1: -37.9
- C=CCC(N)(C#N)c1ccc(C#N)cc1 + ClCl -> C=CC(Cl)C(N)(C#N)c1ccc(C#N)cc1 + Cl: -119.8
- C=CCC(N)(C#N)c1ccc(C#N)cc1 + ClCl -> C=CCC(N)(C#N)c1ccc(C#N)c(Cl)c1 + Cl: -116.0
- C=CCC(N)(C#N)c1ccc(C#N)cc1 + C -> C#N + C=CCC(C)(N)c1ccc(C#N)cc1: 26.2
- C=CCC(N)(C#N)c1ccc(C#N)cc1 + Cl -> N#Cc1ccc(C(N)(C#N)CCCCl)cc1: -58.8
- C=CCC(N)(C#N)c1ccc(C#N)cc1 + O -> C=CCC(N)(C(N)=O)c1ccc(C#N)cc1: -89.6
- C=CCC(N)(C#N)c1ccc(C#N)cc1 + O[N+](=O)[O-] -> C=CCC(N)(C#N)c1ccc(C#N)cc1[N+](=O)[O-] + O: -93.1
- C=CCC(N)(C#N)c1ccc(C(F)(F)F)cc1 + O -> CC(O)CC(N)(C#N)c1ccc(C(F)(F)F)cc1: -45.0
- C=CCC(N)(C#N)c1ccc(C(F)(F)F)cc1 + C -> C=CC + CC(N)(C#N)c1ccc(C(F)(F)F)cc1: 14.5
- C=CCC(N)(C#N)c1ccc(C(F)(F)F)cc1 + [H][H] -> CCCC(N)(C#N)c1ccc(C(F)(F)F)cc1: -125.0
- C=CCC(N)(C#N)c1ccc(C(F)(F)F)cc1 + C -> C=CCC(N)C#N + Cc1ccc(C(F)(F)F)cc1: 17.8
- C=CCC(N)(C#N)c1ccc(C(F)(F)F)cc1 + BrBr -> N#CC(N)(CC(Br)CBr)c1ccc(C(F)(F)F)cc1: -109.5
- C=CCC(N)(C#N)c1ccc(C(F)(F)F)cc1 + Br -> CC(Br)CC(N)(C#N)c1ccc(C(F)(F)F)cc1: -70.8
- C=CCC(N)(C#N)c1ccc(C(F)(F)F)cc1 + O -> N#CC(N)(CCCO)c1ccc(C(F)(F)F)cc1: -33.2
- C=CCC(N)(C#N)c1ccc(C(F)(F)F)cc1 + O -> C=CCC(N)(C(N)=O)c1ccc(C(F)(F)F)cc1: -85.4
- C=CCCC(N)(C#N)c1ccc(Cl)cc1 + ClCl -> C=CCC(Cl)C(N)(C#N)c1ccc(Cl)cc1 + Cl: -119.0
- C=CCCC(N)(C#N)c1ccc(Cl)cc1 + [H][H] -> CCCCC(N)(C#N)c1ccc(Cl)cc1: -125.1
- C=CCCC(N)(C#N)c1ccc(Cl)cc1 + Br -> CC(Br)CCC(N)(C#N)c1ccc(Cl)cc1: -80.9
- C=CCCC(N)(C#N)c1ccc(Cl)cc1 + O -> CC(O)CCC(N)(C#N)c1ccc(Cl)cc1: -53.2
- C=CCCC(N)(C#N)c1ccc(Cl)cc1 + C -> C#N + C=CCCC(C)(N)c1ccc(Cl)cc1: 34.6
- C=CCCC(N)(C#N)c1ccc(Cl)cc1 + BrBr -> N#CC(N)(CCC(Br)CBr)c1ccc(Cl)cc1: -115.1
- C=CCCC(N)(C#N)c1ccc(Cl)cc1 + O[N+](=O)[O-] -> C=CCCC(N)(C#N)c1ccc(Cl)c([N+](=O)[O-])c1 + O: -93.0
- C=CCCC(N)(C#N)c1ccc(Cl)cc1 + O -> C=CCCC(N)(C(N)=O)c1ccc(Cl)cc1: -80.3
- CC#CC(C)(N)C#N + [H][H] -> CC=CC(C)(N)C#N: -178.0
- CC#CC(C)(N)C#N + O -> CC#CC(C)(N)C(N)=O: -91.7
- CC#CC(C)(N)C#N + C -> C#N + CC#CC(C)(C)N: 14.5
- CC#CC(C)(N)C#N + ClCl -> CC(N)(C#N)C#CCCl + Cl: -96.8
- CC#CC(C)(N)C#N + ClCl -> CC#CC(N)(C#N)CCl + Cl: -111.6
- CC#CC(N)(C#N)CC(F)(F)F + C -> CC#CC(N)(C#N)CC + FC(F)F: 15.8
- CC#CC(N)(C#N)CC(F)(F)F + [H][H] -> CC=CC(N)(C#N)CC(F)(F)F: -184.6
- CC#CC(N)(C#N)CC(F)(F)F + O -> CC#CC(N)(CC(F)(F)F)C(N)=O: -103.0
- CC#CC(N)(C#N)CC(F)(F)F + ClCl -> N#CC(N)(C#CCCl)CC(F)(F)F + Cl: -95.2
- CC#CC(N)(C#N)CC(F)(F)F + ClCl -> CC#CC(N)(C#N)C(Cl)C(F)(F)F + Cl: -92.5
- CC#CC(N)(C#N)CC(F)(F)F + C -> CC#CC(C)(N)C#N + CC(F)(F)F: -15.3
- CC#CC(N)(C#N)COC + C -> CC#CC(N)C#N + CCOC: 26.0
- CC#CC(N)(C#N)COC + ClCl -> CC#CC(N)(C#N)C(Cl)OC + Cl: -130.0
- CC#CC(N)(C#N)COC + O -> CC#CC(N)(COC)C(N)=O: -97.6
- CC#CC(N)(C#N)COC + C -> C#CC + COCC(C)(N)C#N: -0.2
- CC#CC(N)(C#N)COC + [H][H] -> CC=CC(N)(C#N)COC: -182.7
- CC#CC(N)(C#N)COC + ClCl -> CC#CC(N)(C#N)COCCl + Cl: -131.3
- CC#CC(N)(C#N)Cc1ccc(N)cc1 + [H][H] -> CC=CC(N)(C#N)Cc1ccc(N)cc1: -181.7
- CC#CC(N)(C#N)Cc1ccc(N)cc1 + O -> CC#CC(N)(Cc1ccc(N)cc1)C(N)=O: -93.6
- CC#CC(N)(C#N)Cc1ccc(N)cc1 + ClCl -> CC#CC(N)(C#N)C(Cl)c1ccc(N)cc1 + Cl: -115.7
- CC#CC(N)(C#N)Cc1ccc(N)cc1 + C -> C#N + CC#CC(C)(N)Cc1ccc(N)cc1: 16.8
- CC#CC(N)(C#N)Cc1ccc(N)cc1 + ClCl -> CC#CC(N)(C#N)Cc1ccc(N)cc1Cl + Cl: -118.8
- CC#CC(N)(C#N)Cc1ccc(N)cc1 + O[N+](=O)[O-] -> CC#CC(N)(C#N)Cc1ccc(N)c([N+](=O)[O-])c1 + O: -134.5
- CC#CC(N)(C#N)Cc1ccc(N)cc1 + O[N+](=O)[O-] -> CC#CC(N)(C#N)Cc1ccc(N)cc1[N+](=O)[O-] + O: -117.5
- CC#CC(N)(C#N)Cc1ccc(N)cc1 + ClCl -> CC#CC(N)(C#N)Cc1ccc(N)c(Cl)c1 + Cl: -127.5